Computed bond strengths (gas phase, 298.15 K, from a machine-learned potential, ±0.5 kcal/mol)

C1CCC2CC2CC1

{"bond": "C-H", "radicals_formed": "[CH]1C2CCCCCC12 + [H] (hydrogen atom)", "bond_dissociation_enthalpy_kcal_per_mol": 108.3}
{"bond": "C-H", "radicals_formed": "C1CC[C]2CC2CC1 + [H] (hydrogen atom)", "bond_dissociation_enthalpy_kcal_per_mol": 104.9}
{"bond": "C-H", "radicals_formed": "[CH]1CCC2CC2CC1 + [H] (hydrogen atom)", "bond_dissociation_enthalpy_kcal_per_mol": 98.5}
{"bond": "C-H", "radicals_formed": "[CH]1CCCC2CC2C1 + [H] (hydrogen atom)", "bond_dissociation_enthalpy_kcal_per_mol": 98.4}
{"bond": "C-H", "radicals_formed": "[CH]1CCCCC2CC12 + [H] (hydrogen atom)", "bond_dissociation_enthalpy_kcal_per_mol": 96.2}

C1CCC2CC2CNC1

{"bond": "C-H", "radicals_formed": "[CH]1C2CCCCNCC12 + [H] (hydrogen atom)", "bond_dissociation_enthalpy_kcal_per_mol": 108.3}
{"bond": "C-H", "radicals_formed": "C1CCC2C[C]2CNC1 + [H] (hydrogen atom)", "bond_dissociation_enthalpy_kcal_per_mol": 105.7}
{"bond": "C-H", "radicals_formed": "C1CC[C]2CC2CNC1 + [H] (hydrogen atom)", "bond_dissociation_enthalpy_kcal_per_mol": 105.3}
{"bond": "C-H", "radicals_formed": "[CH]1CCNCC2CC2C1 + [H] (hydrogen atom)", "bond_dissociation_enthalpy_kcal_per_mol": 97.6}
{"bond": "C-H", "radicals_formed": "[CH]1CCC2CC2CNC1 + [H] (hydrogen atom)", "bond_dissociation_enthalpy_kcal_per_mol": 96.5}
{"bond": "C-H", "radicals_formed": "[CH]1CCCNCC2CC12 + [H] (hydrogen atom)", "bond_dissociation_enthalpy_kcal_per_mol": 96.2}
{"bond": "N-H", "radicals_formed": "C1CCC2CC2C[N]C1 + [H] (hydrogen atom)", "bond_dissociation_enthalpy_kcal_per_mol": 94.7}
{"bond": "C-H", "radicals_formed": "[CH]1CCCC2CC2CN1 + [H] (hydrogen atom)", "bond_dissociation_enthalpy_kcal_per_mol": 89.8}
{"bond": "C-H", "radicals_formed": "[CH]1NCCCCC2CC12 + [H] (hydrogen atom)", "bond_dissociation_enthalpy_kcal_per_mol": 88.7}

C1CCC2CC2NC1

{"bond": "C-H", "radicals_formed": "[CH]1C2CCCCNC12 + [H] (hydrogen atom)", "bond_dissociation_enthalpy_kcal_per_mol": 106.7}
{"bond": "C-H", "radicals_formed": "C1CC[C]2CC2NC1 + [H] (hydrogen atom)", "bond_dissociation_enthalpy_kcal_per_mol": 102.3}
{"bond": "C-H", "radicals_formed": "C1CCC2C[C]2NC1 + [H] (hydrogen atom)", "bond_dissociation_enthalpy_kcal_per_mol": 97.8}
{"bond": "C-H", "radicals_formed": "[CH]1CCC2CC2NC1 + [H] (hydrogen atom)", "bond_dissociation_enthalpy_kcal_per_mol": 97.1}
{"bond": "C-H", "radicals_formed": "[CH]1CCNC2CC2C1 + [H] (hydrogen atom)", "bond_dissociation_enthalpy_kcal_per_mol": 96.7}
{"bond": "C-H", "radicals_formed": "[CH]1CCCNC2CC12 + [H] (hydrogen atom)", "bond_dissociation_enthalpy_kcal_per_mol": 94.8}
{"bond": "N-H", "radicals_formed": "C1CCC2CC2[N]C1 + [H] (hydrogen atom)", "bond_dissociation_enthalpy_kcal_per_mol": 91.0}
{"bond": "C-H", "radicals_formed": "[CH]1CCCC2CC2N1 + [H] (hydrogen atom)", "bond_dissociation_enthalpy_kcal_per_mol": 89.5}

C1CCC2CC2SC1

{"bond": "C-H", "radicals_formed": "[CH]1C2CCCCSC12 + [H] (hydrogen atom)", "bond_dissociation_enthalpy_kcal_per_mol": 108.3}
{"bond": "C-H", "radicals_formed": "C1CC[C]2CC2SC1 + [H] (hydrogen atom)", "bond_dissociation_enthalpy_kcal_per_mol": 104.7}
{"bond": "C-H", "radicals_formed": "C1CCC2C[C]2SC1 + [H] (hydrogen atom)", "bond_dissociation_enthalpy_kcal_per_mol": 98.7}
{"bond": "C-H", "radicals_formed": "[CH]1CCSC2CC2C1 + [H] (hydrogen atom)", "bond_dissociation_enthalpy_kcal_per_mol": 98.1}
{"bond": "C-H", "radicals_formed": "[CH]1CCCSC2CC12 + [H] (hydrogen atom)", "bond_dissociation_enthalpy_kcal_per_mol": 96.9}
{"bond": "C-H", "radicals_formed": "[CH]1CCC2CC2SC1 + [H] (hydrogen atom)", "bond_dissociation_enthalpy_kcal_per_mol": 96.9}
{"bond": "C-H", "radicals_formed": "[CH]1CCCC2CC2S1 + [H] (hydrogen atom)", "bond_dissociation_enthalpy_kcal_per_mol": 92.7}